Relaxed molecules, computed positions (Å). Atoms in no particular order

atom  x (Å)   y (Å)   z (Å)
C1    -1.711  1.171   -1.641
H2    -0.877  0.088   -3.313
H3    3.207   -1.736  0.875
N4    -1.105  0.306   0.568
H5    -0.629  -0.698  -1.740
H6    -2.687  0.685   -1.720
C7    -0.679  0.255   -2.259
C8    2.136   -1.566  0.843
C9    -0.039  0.378   1.258
H10   -0.192  -1.637  1.928
O11   1.773   -0.978  2.079
C12   0.390   -0.740  2.161
O13   -1.638  2.533   0.328
H14   -1.759  2.125   -2.160
H15   0.188   -0.447  3.191
C16   -1.464  1.452   -0.177
Cl17  0.955   0.981   -2.155
H18   0.608   1.259   1.229
H19   1.902   -0.911  -0.001
H20   1.620   -2.521  0.705

SMILES: COC/C=N/C(=O)CCCl


atom  x (Å)   y (Å)   z (Å)
H1    -3.287  -2.345  0.076
C2    1.063   0.871   -0.802
C3    0.092   -0.060  -0.654
C4    -1.111  0.702   -0.692
H5    2.992   1.657   -0.389
C6    2.554   0.787   -0.892
H7    -3.303  -2.113  1.910
H8    0.211   -1.121  -0.540
H9    -2.620  0.206   1.638
H10   -2.730  -0.500  -1.360
H11   2.857   0.816   -1.937
H12   2.027   -0.319  1.454
O13   3.045   -0.415  -0.359
N14   -0.870  1.979   -0.844
H15   -3.177  1.074   -0.703
O16   0.523   2.096   -0.911
C17   -2.765  -0.426  0.769
C18   3.039   -0.423  1.055
H19   3.660   0.387   1.449
C20   -3.136  -1.695  0.928
H21   3.453   -1.376  1.367
C22   -2.519  0.216   -0.565

SMILES: C=CCc1cc(COC)on1